Reaction thermochemistry (calculated, isolated molecules, 298.15 K, ±0.017 to 0.04 eV):

reaction: type; heat of reaction (eV)
- [N-]=[N+]=NC(=O)CCCN → NCCCN=C=O + nitrogen, N#N: rearrangement of the acyl azide to the isocyanate; -2.344
- [N-]=[N+]=NC(=O)CCCN + chlorine, ClCl → [N-]=[N+]=NC(=O)C(Cl)CCN + hydrogen chloride, Cl: chlorination of a saturated carbon; -1.165
- [N-]=[N+]=NC(=O)CCCN + hydrogen, [H][H] → NCCCC(N)=O + nitrogen, N#N: reduction of the azide with hydrogen; -3.630
- [N-]=[N+]=NC(=O)CCCN + acetylene, C#C → NCCCC(=O)n1ccnn1: addition of acetylene to the azide; -2.608
- CCc1ccc(Br)c(C(=O)OC)c1 + nitric acid, O[N+](=O)[O-] → CCc1cc(C(=O)OC)c(Br)cc1[N+](=O)[O-] + water, O: nitration of the aromatic ring with nitric acid; -1.143
- CCc1ccc(Br)c(C(=O)OC)c1 + nitric acid, O[N+](=O)[O-] → CCc1ccc(Br)c(C(=O)OC)c1[N+](=O)[O-] + water, O: nitration of the aromatic ring with nitric acid; -1.078
- CCc1ccc(Br)c(C(=O)OC)c1 + chlorine, ClCl → CCc1ccc(Br)c(C(=O)OCCl)c1 + hydrogen chloride, Cl: chlorination of a saturated carbon; -1.162
- CCc1ccc(Br)c(C(=O)OC)c1 + hydrogen chloride, Cl → CCc1ccc(Cl)c(C(=O)OC)c1 + hydrogen bromide, Br: exchange of bromine for chlorine; 0.042
- C=CC(F)F + chlorine, ClCl → C=CC(F)(F)Cl + hydrogen chloride, Cl: chlorination of a saturated carbon; -1.273
- C=CC(F)F + water, O → CC(O)C(F)F: addition of water to the C=C bond; -0.622
- C=CC(F)F + hydrogen chloride, Cl → CC(Cl)C(F)F: addition of hydrogen chloride to the C=C bond; -0.731
- C=CC(F)F + hydrogen, [H][H] → CCC(F)F: hydrogenation of the C=C bond; -1.441